A molecule relaxed and distorted: computed positions (nm); atoms in the order of the SMILES, hydrogens last

C[S@@](=O)/C=C/[C@@H](C=O)C(=O)O

23.3 kJ/mol higher:
19
positions
C 0.2312 0.0125 0.2576
S 0.2582 0.0409 0.0819
O 0.2910 -0.0899 0.0215
C 0.0880 0.0755 0.0438
C 0.0221 -0.0049 -0.0392
C -0.1178 0.0225 -0.0856
C -0.1122 0.0839 -0.2257
O -0.1663 0.0373 -0.3222
C -0.2024 -0.1025 -0.0899
O -0.1603 -0.2139 -0.1037
O -0.3280 -0.0642 -0.0769
H 0.1631 -0.0715 0.2683
H 0.3282 -0.0108 0.3009
H 0.1907 0.1026 0.3032
H 0.0466 0.1658 0.0870
H 0.0720 -0.0929 -0.0784
H -0.1657 0.0969 -0.0216
H -0.0520 0.1761 -0.2313
H -0.3813 -0.1554 -0.0882

Relaxed:
19
positions
C 0.2312 0.0125 0.2576
S 0.2582 0.0409 0.0819
O 0.2910 -0.0899 0.0215
C 0.0880 0.0755 0.0438
C 0.0221 -0.0049 -0.0392
C -0.1178 0.0225 -0.0856
C -0.1122 0.0839 -0.2257
O -0.1663 0.0373 -0.3222
C -0.2024 -0.1025 -0.0899
O -0.1603 -0.2139 -0.1037
O -0.3329 -0.0725 -0.0780
H 0.1631 -0.0715 0.2683
H 0.3282 -0.0108 0.3009
H 0.1907 0.1026 0.3032
H 0.0466 0.1658 0.0870
H 0.0720 -0.0929 -0.0784
H -0.1657 0.0969 -0.0216
H -0.0520 0.1761 -0.2313
H -0.3813 -0.1554 -0.0882